## Reaction energies (computed, isolated molecules, 298.15 K, ±0.9 kcal/mol)

| reaction | reaction enthalpy (kcal/mol) | Gibbs energy of reaction (kcal/mol) |
| --- | --- | --- |
| COC(C)(OC)c1ccc(C(F)(F)F)cc1 + ClCl → COC(CCl)(OC)c1ccc(C(F)(F)F)cc1 + Cl | -26.8 | -25.9 |
| COC(C)(OC)c1ccc(C(F)(F)F)cc1 + ClCl → COC(C)(OC)c1ccc(C(F)(F)F)cc1Cl + Cl | -25.7 | -24.8 |
| COC(C)(OC)c1ccc(C(F)(F)F)cc1 + ClCl → COC(C)(OC)c1ccc(C(F)(F)F)c(Cl)c1 + Cl | -26.3 | -25.3 |
| COC(C)(OC)c1ccc(C(F)(F)F)cc1 + O[N+](=O)[O-] → COC(C)(OC)c1ccc(C(F)(F)F)c([N+](=O)[O-])c1 + O | -22.5 | -20.7 |
| COC(C)(OC)c1ccc(C(F)(F)F)cc1 + C → CC + COC(OC)c1ccc(C(F)(F)F)cc1 | 7.1 | 5.6 |
| COC(C)(OC)c1ccc(C(F)(F)F)cc1 + O[N+](=O)[O-] → COC(C)(OC)c1ccc(C(F)(F)F)cc1[N+](=O)[O-] + O | -24.1 | -22.1 |
| COC(C)(OC)c1ccc(C(F)(F)F)cc1 + ClCl → COC(C)(OCCl)c1ccc(C(F)(F)F)cc1 + Cl | -30.8 | -29.9 |
| COC(C)(OC)c1ccc(C)cc1 + C → CC + COC(OC)c1ccc(C)cc1 | 6.9 | 5.4 |
| COC(C)(OC)c1ccc(C)cc1 + O[N+](=O)[O-] → COC(C)(OC)c1ccc(C)c([N+](=O)[O-])c1 + O | -29.2 | -26.8 |
| COC(C)(OC)c1ccc(C)cc1 + ClCl → COC(C)(OC)c1ccc(C)c(Cl)c1 + Cl | -30.6 | -29.2 |
| COC(C)(OC)c1ccc(C)cc1 + ClCl → COC(C)(OC)c1ccc(C)cc1Cl + Cl | -26.9 | -26.1 |
| COC(C)(OC)c1ccc(C)cc1 + ClCl → COC(C)(OCCl)c1ccc(C)cc1 + Cl | -31.3 | -30.4 |
| COC(C)(OC)c1ccc(C)cc1 + O[N+](=O)[O-] → COC(C)(OC)c1ccc(C)cc1[N+](=O)[O-] + O | -26.4 | -24.5 |
| COC(C)(OC)c1ccc(C)cc1 + ClCl → COC(C)(OC)c1ccc(CCl)cc1 + Cl | -27.4 | -26.2 |
| COC(C)(OC)c1ccc(C)cc1 + C → COC(C)OC + Cc1ccc(C)cc1 | 5.9 | 2.8 |